# Molecules in contact, computed (gas phase, best geometry found, against the relaxed molecules far apart, ±0.1 kcal/mol)

pair: energy gained on contact (kcal/mol) | closest contact
fluoroform, FC(F)F with fluorine, FF: 0.8 | H···F 2.72 Å

7
FC(F)F and FF, energy gained on contact 0.8 kcal/mol
F -1.534 0.994 0.346
C -0.917 -0.182 0.417
F -1.659 -1.003 1.155
F -0.833 -0.686 -0.813
H 0.072 -0.069 0.849
F 1.831 0.191 -1.209
F 3.041 0.756 -0.744